Enthalpies of isomers (calculated, gas phase, 298.15 K):

C9H5ClN2O3 (±0.03 eV):

{"isomer": "O=[N+]([O-])c1cc(-c2ccc(Cl)cc2)on1", "relative_enthalpy_ev": 0.000}
{"isomer": "C=Cc1cc2oncc2c(Cl)c1[N+](=O)[O-]", "relative_enthalpy_ev": 0.461}

C12H14F3N (±0.011 eV):

{"isomer": "FC(F)(F)[C@H]1CC[C@H](c2ccncc2)CC1", "relative_enthalpy_ev": 0.000}
{"isomer": "FC(F)(F)[C@H]1CC[C@@H](c2ccncc2)CC1", "relative_enthalpy_ev": 0.087}

C9H13ClFNO2S (±0.011 eV):

{"isomer": "C[C@@H](C(N)=O)[C@@]1(F)C[C@]2(Cl)CSCO[C@@H]21", "relative_enthalpy_ev": 0.000}
{"isomer": "C[C@@H](C(N)=O)[C@@]1(F)C[C@]2(Cl)CSCO[C@H]21", "relative_enthalpy_ev": 0.344}
{"isomer": "C[C@@H](C(N)=O)[C@]1(F)C[C@@]2(Cl)CSCO[C@@H]21", "relative_enthalpy_ev": 0.380}
{"isomer": "C[C@@H](C(N)=O)[C@@]1(F)C[C@@]2(Cl)CSCO[C@@H]21", "relative_enthalpy_ev": 0.508}

C10H13F (±0.02 eV):

{"isomer": "CC(C)(F)Cc1ccccc1", "relative_enthalpy_ev": 0.000}
{"isomer": "CC[C@@H](C)c1ccc(F)cc1", "relative_enthalpy_ev": 0.274}
{"isomer": "CC(C)(CF)c1ccccc1", "relative_enthalpy_ev": 0.339}
{"isomer": "C=CC[C@H]1C=C[C@H](CF)C=C1", "relative_enthalpy_ev": 1.984}
{"isomer": "F[C@H]1C=C[C@H](C2CCC2)C=C1", "relative_enthalpy_ev": 2.087}
{"isomer": "CC#C[C@@H]1C=CCC[C@H]1CF", "relative_enthalpy_ev": 2.378}
{"isomer": "C=C[C@@H](F)C[C@H](C#CC)C=C", "relative_enthalpy_ev": 3.221}
{"isomer": "C#CC[C@@H](C=C)C[C@@H](F)C=C", "relative_enthalpy_ev": 3.372}

C10H17NO (±0.01 eV):

{"isomer": "CC(=O)N/C=C/C=C/C(C)(C)C", "relative_enthalpy_ev": 0.000}
{"isomer": "CC(=O)N/C=C\\C=C\\C(C)(C)C", "relative_enthalpy_ev": 0.019}
{"isomer": "CC(=O)N/C=C/C=C\\C(C)(C)C", "relative_enthalpy_ev": 0.165}
{"isomer": "CC(=O)N/C=C\\C=C/C(C)(C)C", "relative_enthalpy_ev": 0.187}

C8H15FN2O2 (±0.01 eV):

{"isomer": "C[C@@]1(OCN)C[C@@H](F)NC[C@H]1C=O", "relative_enthalpy_ev": 0.000}
{"isomer": "C[C@@]1(OCN)C[C@H](F)NC[C@H]1C=O", "relative_enthalpy_ev": 0.009}
{"isomer": "C[C@@]1(OCN)C[C@H](F)NC[C@@H]1C=O", "relative_enthalpy_ev": 0.021}
{"isomer": "C[C@@]1(OCN)C[C@@H](F)NC[C@@H]1C=O", "relative_enthalpy_ev": 0.157}

C10H14O (±0.009 eV):

{"isomer": "C[C@@H]1CC[C@H](c2ccco2)C1", "relative_enthalpy_ev": 0.000}
{"isomer": "C[C@@H]1CC[C@@H](c2ccco2)C1", "relative_enthalpy_ev": 0.003}

C20H29N3O (±0.015 eV):

{"isomer": "NC[C@@H]1CCc2ncnc(C[C@H]3CC[C@@H]4C[C@@H]5OCC[C@@H]5[C@@H]34)c2C1", "relative_enthalpy_ev": 0.000}
{"isomer": "NC[C@@H]1CCc2ncnc(C[C@@H]3CC[C@H]4C[C@H]5OCC[C@H]5[C@H]34)c2C1", "relative_enthalpy_ev": 0.005}
{"isomer": "NC[C@@H]1CCc2ncnc(C[C@@H]3CC[C@@H]4C[C@H]5OCC[C@@H]5[C@H]43)c2C1", "relative_enthalpy_ev": 0.518}
{"isomer": "NC[C@@H]1CCc2ncnc(C[C@H]3CC[C@@H]4C[C@H]5OCC[C@@H]5[C@@H]34)c2C1", "relative_enthalpy_ev": 0.646}